# Geometry (computed, gas phase, Å, at the energy minimum)

34
C12H15F2N3O2
O -0.336 -1.218 -4.016
H -2.335 -1.293 -4.540
N 0.933 1.765 0.935
C 0.344 -1.090 -2.838
C 0.425 0.704 1.796
C 1.025 -0.844 -0.109
N 2.231 2.097 0.971
H 2.162 -0.553 1.649
N 2.435 3.002 0.051
H 1.415 -1.083 -2.901
H 0.710 -2.749 1.620
C 0.539 -1.807 2.141
H 1.557 -0.052 -0.644
H -0.757 2.313 -0.234
H 1.483 -1.803 -0.376
C 1.103 -0.613 1.389
F 1.109 -1.910 3.373
H -3.206 -1.799 -0.887
C -1.659 -1.198 -3.710
H 0.156 2.031 3.462
C 0.288 2.452 -0.031
C -0.547 -0.992 -1.817
H 0.184 0.318 3.901
H 1.189 3.962 -1.384
O -0.342 -0.849 -0.485
C 0.628 1.072 3.256
H -3.996 -1.088 -2.297
C -1.864 -1.062 -2.378
C 1.260 3.247 -0.585
H -0.637 0.628 1.570
H -3.238 -0.056 -1.084
H 1.689 1.152 3.482
F -0.800 -1.684 2.343
C -3.147 -0.998 -1.623
SMILES: Cc1cocc1OC[C@H](C(F)F)[C@@H](C)n1ccnn1

19
C7H8N4
H 1.556 -2.161 1.849
C 0.579 -2.550 -0.037
H -1.165 2.799 -1.573
C 0.865 -3.958 -0.038
C -0.134 2.288 0.736
C 1.010 -1.737 1.019
N -0.321 1.355 -0.355
N 1.122 -5.086 0.009
N -0.118 -2.086 -1.072
C 0.708 -0.405 0.959
H 1.006 0.268 1.747
N -0.419 -0.803 -1.138
H -2.261 1.450 -1.201
C -0.009 0.047 -0.173
H 0.909 2.321 1.047
H -0.751 2.039 1.605
H -0.941 1.217 -2.344
H -0.410 3.279 0.392
C -1.228 1.724 -1.430
SMILES: CN(C)c1ccc(C#N)nn1

27
C14H9ClO3
C -3.398 -1.384 -2.740
H 0.141 0.912 1.856
C 3.781 2.226 1.974
C -2.151 -0.830 -2.477
C 1.938 1.287 0.730
H -1.781 0.017 -3.035
O 2.110 0.755 -1.577
H 4.791 2.603 2.028
O -0.092 -0.890 -1.227
O -0.946 0.994 -0.302
H -1.165 -2.884 0.036
C -3.054 -3.022 -1.009
C -3.850 -2.477 -2.009
C 1.688 1.717 3.091
H -4.014 -0.959 -3.519
H 3.836 1.774 -0.125
C 2.991 2.194 3.121
H -3.400 -3.873 -0.441
C 1.161 1.264 1.889
C 1.439 0.782 -0.570
H 1.098 1.707 3.995
C 3.249 1.768 0.782
H -4.821 -2.902 -2.219
C -1.377 -1.389 -1.474
C -1.804 -2.476 -0.733
Cl 3.649 2.762 4.613
C -0.017 0.323 -0.657
SMILES: O=C(Oc1ccccc1)C(=O)c1ccc(Cl)cc1

18
C9H6BrNO
C 2.314 2.460 0.070
H -0.086 -0.987 -1.950
H -0.327 0.573 2.027
Br 3.333 3.842 0.755
N 1.414 1.780 0.682
C -2.105 -1.939 0.596
C -0.089 -0.097 0.010
C -0.670 -0.127 1.278
H 1.656 0.670 -2.414
H -1.860 -2.606 -1.432
O 2.536 2.126 -1.213
H -2.886 -2.652 0.821
C -0.528 -0.999 -0.963
C -1.529 -1.913 -0.671
H -2.115 -1.060 2.552
C -1.672 -1.045 1.567
C 0.962 0.876 -0.286
C 1.652 1.098 -1.431
SMILES: Brc1nc(-c2ccccc2)co1

53
C19H29N3O2
C 1.564 0.801 -1.898
O 0.016 3.114 2.989
C -0.765 0.086 3.052
N -1.301 2.050 4.502
O 0.606 -1.467 0.705
C 0.782 -0.336 0.286
C 2.696 -1.284 -1.067
H 0.998 1.692 -1.622
H -0.664 -0.921 -1.674
H -2.225 4.350 5.042
C 1.601 -1.263 -3.341
C -1.336 -1.088 -3.699
N -0.230 -1.121 3.339
H -0.163 -0.011 6.272
N 0.064 -1.293 4.638
H 0.595 1.571 1.197
C -2.257 -0.428 1.093
C 0.816 0.004 -2.969
H -1.711 1.483 1.864
C -1.220 0.523 1.695
H -0.608 -3.038 -3.167
H 0.035 -1.809 2.654
C -0.630 -0.320 -2.587
H -1.387 -0.458 -4.593
H -3.118 -0.516 1.754
C 1.926 -2.098 -2.103
H 2.502 1.157 -2.333
H -2.364 -1.312 -3.409
H -0.582 5.001 4.910
C 1.938 -0.024 -0.655
C -0.811 3.163 3.881
H -2.603 -0.042 0.133
C -1.371 4.472 4.379
H 0.860 -1.488 -5.344
C -0.293 -0.150 5.212
H 2.596 0.606 -0.044
H -1.078 -2.899 -4.848
C -0.583 -2.371 -4.032
C -0.821 0.747 4.265
H -1.952 2.184 5.254
H -1.659 5.077 3.523
H 0.768 0.633 -3.865
H 2.907 -1.892 -0.188
H -1.845 -1.420 0.929
H 1.405 -2.990 -4.617
H 2.558 -0.936 -3.765
C -0.065 0.831 0.737
C 0.862 -2.065 -4.414
H 2.519 -2.965 -2.403
H -0.473 1.311 -0.155
H 1.015 -2.486 -1.646
H 3.654 -0.976 -1.494
H -1.165 0.610 -2.372
SMILES: CC(=O)Nc1cn[nH]c1[C@H](C)CC(=O)[C@H]1CC[C@H]2CCCC[C@H]2C1